Relaxed molecules, calculated positions (Å). Atoms in no particular order

H1: at (1.566, -0.094, 0.336)
C2: at (1.018, 0.171, -0.562)
O3: at (-1.047, 0.595, 0.584)
H4: at (1.153, 1.224, -0.788)
Br5: at (1.807, -0.829, -2.022)
O6: at (-1.478, 0.480, 2.681)
H7: at (-0.568, -1.249, -0.220)
C8: at (-0.444, -0.192, -0.448)
H9: at (-0.979, 0.043, -1.365)
N10: at (-1.027, -0.148, 1.805)

Bonds of each atom but hydrogen, with their lengths:
C2: H1 1.085, H4 1.085, Br5 1.938, C8 1.511
O3: C8 1.431, N10 1.429
Br5: C2 1.938
O6: N10 1.168
C8: C2 1.511, O3 1.431, H7 1.088, H9 1.087
N10: O3 1.429, O6 1.168

Double bond: O6=N10

SMILES: O=NOCCBr

Atoms in the order of the SMILES: O6, N10, O3, C8, C2, Br5


O1: at (2.084, -0.782, 1.211)
H2: at (-1.221, -0.231, -2.355)
H3: at (0.190, -1.293, -2.076)
H4: at (1.254, 0.724, -1.616)
H5: at (1.604, 1.599, -0.126)
F6: at (-0.941, 1.543, -0.659)
C7: at (-0.814, -1.034, -1.743)
O8: at (-0.816, -0.669, -0.363)
C9: at (1.222, 0.665, -0.533)
C10: at (2.119, -0.478, -0.094)
H11: at (1.367, -0.281, 1.628)
O12: at (-0.238, 0.699, 1.297)
H13: at (-1.815, -0.525, 1.885)
C14: at (-1.518, 0.519, 1.917)
O15: at (2.845, -1.058, -0.853)
C16: at (-0.214, 0.524, -0.064)
H17: at (-1.453, -1.906, -1.818)
H18: at (-2.262, 1.136, 1.419)
H19: at (-1.391, 0.847, 2.942)

Bonds of each atom but hydrogen, with their lengths:
O1: C10 1.340, H11 0.969
F6: C16 1.386
C7: H2 1.089, H3 1.089, O8 1.427, H17 1.084
O8: C7 1.427, C16 1.369
C9: H4 1.085, H5 1.088, C10 1.518, C16 1.517
C10: O1 1.340, C9 1.518, O15 1.200
O12: C14 1.434, C16 1.372
C14: O12 1.434, H13 1.086, H18 1.087, H19 1.084
O15: C10 1.200
C16: F6 1.386, O8 1.369, C9 1.517, O12 1.372

Double bond: C10=O15

SMILES: COC(F)(CC(=O)O)OC

Atoms in the order of the SMILES: C14, O12, C16, F6, C9, C10, O15, O1, O8, C7


H1: at (-1.755, -1.063, -1.367)
C2: at (-1.175, -3.641, -1.121)
C3: at (-0.580, 1.200, -0.679)
C4: at (0.866, -2.771, -0.066)
H5: at (0.419, 4.952, 0.922)
C6: at (-0.802, -1.233, -0.884)
C7: at (-1.857, -4.568, -1.483)
C8: at (-0.275, 2.351, -0.054)
H9: at (2.601, -1.868, 0.802)
H10: at (-0.803, 3.249, -0.350)
C11: at (1.640, -1.693, 0.338)
C12: at (1.199, -0.389, 0.143)
H13: at (1.838, 0.430, 0.438)
H14: at (-2.460, -5.383, -1.799)
H15: at (1.205, -3.785, 0.086)
C16: at (0.373, 4.247, 1.749)
C17: at (-0.366, -2.542, -0.688)
S18: at (0.895, 2.607, 1.214)
H19: at (1.071, 4.558, 2.521)
C20: at (-0.039, -0.140, -0.460)
H21: at (-0.630, 4.214, 2.166)
H22: at (-1.362, 1.266, -1.427)

Bonds of each atom but hydrogen, with their lengths:
C2: C7 1.206, C17 1.432
C3: C8 1.345, C20 1.462, H22 1.084
C4: C11 1.387, H15 1.080, C17 1.399
C6: H1 1.082, C17 1.394, C20 1.399
C7: C2 1.206, H14 1.062
C8: C3 1.345, H10 1.083, S18 1.744
C11: C4 1.387, H9 1.081, C12 1.390
C12: C11 1.390, H13 1.080, C20 1.399
C16: H5 1.088, S18 1.802, H19 1.086, H21 1.087
C17: C2 1.432, C4 1.399, C6 1.394
S18: C8 1.744, C16 1.802
C20: C3 1.462, C6 1.399, C12 1.399

Double bond: C3=C8
Triple bond: C2#C7
Aromatic bonds: C4:C11, C4:C17, C6:C17, C6:C20, C11:C12, C12:C20

C3=C8 Z: C20 and S18 on the same side

SMILES: C#Cc1cccc(/C=C\SC)c1

Atoms in the order of the SMILES: C7, C2, C17, C4, C11, C12, C20, C3, C8, S18, C16, C6